Computed positions (Å), relaxed molecules. Atoms in no particular order

atom x y z
C1 -3.298 -1.760 -0.826
C2 -2.099 -0.415 0.771
H3 0.906 -1.121 1.302
C4 -1.548 -0.275 -1.562
H5 2.907 1.694 -0.795
O6 3.732 -0.681 0.098
H7 -0.377 1.491 1.091
C8 1.196 0.549 -0.030
H9 1.271 -0.050 -0.939
H10 -4.064 -2.488 -1.052
C11 1.998 1.829 -0.222
C12 -2.529 -1.214 -1.851
H13 -3.682 -1.768 1.286
H14 -1.940 -0.095 1.794
C15 1.603 -0.291 1.161
H16 1.573 0.294 2.084
C17 -0.160 2.328 -0.827
H18 -2.700 -1.516 -2.874
O19 1.133 2.710 -0.961
H20 2.235 2.299 0.736
O21 3.309 -1.635 2.081
O22 -1.060 2.910 -1.353
H23 4.202 -1.964 1.917
C24 2.985 -0.867 1.024
C25 -3.083 -1.357 0.485
C26 -1.322 0.132 -0.248
C27 -0.226 1.102 0.076
H28 -0.967 0.158 -2.367

Bonds of each atom but hydrogen, with their lengths:
C1: H10 1.081, C12 1.393, C25 1.388
C2: H14 1.084, C25 1.392, C26 1.393
C4: C12 1.388, C26 1.394, H28 1.083
O6: C24 1.204
C8: H9 1.091, C11 1.523, C15 1.513, C27 1.529
C11: H5 1.083, C8 1.523, O19 1.439, H20 1.093
C12: C1 1.393, C4 1.388, H18 1.080
C15: H3 1.093, C8 1.513, H16 1.093, C24 1.503
C17: O19 1.355, O22 1.194, C27 1.524
O19: C11 1.439, C17 1.355
O21: H23 0.966, C24 1.346
O22: C17 1.194
C24: O6 1.204, C15 1.503, O21 1.346
C25: C1 1.388, C2 1.392, H13 1.081
C26: C2 1.393, C4 1.394, C27 1.499
C27: H7 1.097, C8 1.529, C17 1.524, C26 1.499

Double bonds: O6=C24, C17=O22
Aromatic bonds: C1:C12, C1:C25, C2:C25, C2:C26, C4:C12, C4:C26

SMILES: O=C(O)C[C@@H]1COC(=O)[C@H]1c1ccccc1

Atoms in the order of the SMILES: O6, C24, O21, C15, C8, C11, O19, C17, O22, C27, C26, C4, C12, C1, C25, C2


atom x y z
S1 1.390 0.229 2.283
C2 -1.131 -0.432 1.348
C3 0.130 1.598 -1.735
O4 -0.690 -1.739 -1.838
N5 -1.476 -1.219 0.264
H6 2.045 1.061 -1.111
N7 -0.681 2.398 -1.930
C8 -0.568 -1.189 -0.776
H9 1.325 -0.012 -2.314
C10 0.625 -0.359 -0.314
H11 1.421 -1.075 -0.091
C12 1.123 0.572 -1.418
H13 -0.136 1.348 0.791
C14 0.146 0.310 0.975
O15 -1.748 -0.340 2.374
H16 -2.333 -1.747 0.225
H17 0.557 0.595 3.264

Bonds of each atom but hydrogen, with their lengths:
S1: C14 1.807, H17 1.338
C2: N5 1.383, C14 1.523, O15 1.201
C3: N7 1.156, C12 1.463
O4: C8 1.202
N5: C2 1.383, C8 1.381, H16 1.007
N7: C3 1.156
C8: O4 1.202, N5 1.381, C10 1.525
C10: C8 1.525, H11 1.094, C12 1.528, C14 1.529
C12: C3 1.463, H6 1.088, H9 1.088, C10 1.528
C14: S1 1.807, C2 1.523, C10 1.529, H13 1.091
O15: C2 1.201

Double bonds: C2=O15, O4=C8
Triple bond: C3#N7

SMILES: N#CC[C@@H]1C(=O)NC(=O)[C@H]1S

Atoms in the order of the SMILES: N7, C3, C12, C10, C8, O4, N5, C2, O15, C14, S1